Conformers of FC(F)(F)O[C@@H]1CCS[C@H]2CNC[C@H]21, computed (isolated molecules, atoms numbered as in the SMILES, hydrogens last, ±0.1 kcal/mol)

| conformer | shape | ΔE (kcal/mol) |
| --- | --- | --- |
| 1 | F1-C2-O5-C6 -58°; C2-O5-C6-C7 -122°; O5 on C6 axial; C11 on C10 equatorial; C13 on C14 axial | 0.00 |
| 2 | F1-C2-O5-C6 56°; C2-O5-C6-C7 -101°; O5 on C6 equatorial; C11 on C10 axial; C13 on C14 equatorial | 0.32 |
| 3 | F1-C2-O5-C6 -41°; C2-O5-C6-C7 -69°; O5 on C6 axial; C11 on C10 equatorial; C13 on C14 axial | 0.82 |
| 4 | F1-C2-O5-C6 157°; C2-O5-C6-C7 -171°; O5 on C6 axial; C11 on C10 equatorial; C13 on C14 axial | 1.15 |
| 5 | F1-C2-O5-C6 61°; C2-O5-C6-C7 -119°; O5 on C6 axial; C11 on C10 equatorial; C13 on C14 axial | 1.61 |